# Isomers, calculated (isolated molecules, 298.15 K)

## C7H8O2 (±0.19 kcal/mol)

isomer: enthalpy above the lowest of these (kcal/mol)
- C#CC[C@H]1O[C@H]1[C@@H]1CO1: 1.6
- C#CC[C@H]1O[C@H]1[C@H]1CO1: 1.1
- C#CC[C@H]1O[C@@H]1[C@H]1CO1: 0.5
- C#CC[C@H]1O[C@@H]1[C@@H]1CO1: 0.0

## C10H10N2 (±0.5 kcal/mol)

- C#CCc1ccnc(C(=C)C)n1: 42.8
- N#CN1C[C@H]1Cc1ccccc1: 31.7
- C=C(C)c1ncccc1CC#N: 12.1
- c1[nH]cc2cc3c(cc12)CCN3: 0.0

## C13H16O (±0.2 kcal/mol)

- CC(=O)[C@H]1CCC[C@H]1c1ccccc1: 0.8
- CC(=O)[C@H]1CCC[C@@H]1c1ccccc1: 0.0

## C8H8ClNO2 (±0.2 kcal/mol)

- O=C1N[C@H](CCl)[C@H]1c1ccco1: 0.4
- O=C1N[C@H](CCl)[C@@H]1c1ccco1: 0.0